# Computed reaction energies (isolated molecules, 298.15 K, ±3 kJ/mol)

reaction: type | reaction enthalpy (kJ/mol)
- CC#CCc1ccccc1 + [H][H] (hydrogen) → CC=CCc1ccccc1: hydrogenation of the C#C bond to C=C | -166